## Deprotonation enthalpy by substituent (computed, isolated molecules, 298.15 K, machine-learned potential, ±2 kJ/mol)

substituent: molecule, product, deprotonation enthalpy (kJ/mol)
- hydroxy: CC(C)(C)C(CO)CO, CC(C)(C)C(C[O-])CO, 1500
- chloromethyl: CC(C)(C)C(CO)CCCl, CC(C)(C)C(C[O-])CCCl, 1527
- 4-fluorophenyl: CC(C)(C)C(CO)Cc1ccc(F)cc1, CC(C)(C)C(C[O-])Cc1ccc(F)cc1, 1527
- trifluoromethyl: CC(C)(C)C(CO)CC(F)(F)F, CC(C)(C)C(C[O-])CC(F)(F)F, 1532
- aminomethyl: CC(C)(C)C(CO)CCN, CC(C)(C)C(C[O-])CCN, 1535
- isopropyl: CC(C)CC(CO)C(C)(C)C, CC(C)CC(C[O-])C(C)(C)C, 1549
- H: CC(CO)C(C)(C)C, CC(C[O-])C(C)(C)C, 1558